**Heats of reaction (computed, isolated molecules, 298.15 K, ±0.6 kcal/mol)**

| reaction | heat of reaction (kcal/mol) |
| --- | --- |
| NCCC=NCS + [H][H] -> NCCCNCS | -20.8 |
| NCCC=NCS + C -> CCC=NCS + CN | 5.6 |
| NCCC=NCS + ClCl -> NCC(Cl)C=NCS + Cl | -28.6 |
| NCCC=NCS + C -> CC=NCS + CCN | 3.7 |
| NCCC=NCS + ClCl -> NC(Cl)CC=NCS + Cl | -34.1 |
| Nc1ccc(Cl)o1 + O[N+](=O)[O-] -> Nc1cc([N+](=O)[O-])c(Cl)o1 + O | -25.6 |
| Nc1ccc(Cl)o1 + ClCl -> Nc1cc(Cl)c(Cl)o1 + Cl | -25.9 |
| Nc1ccc(Cl)o1 + O[N+](=O)[O-] -> Nc1oc(Cl)cc1[N+](=O)[O-] + O | -33.6 |
| Nc1ccc(Cl)o1 + ClCl -> Nc1oc(Cl)cc1Cl + Cl | -26.7 |
| C=CCCCC[N+](=O)[O-] + C -> C=CC + CCCC[N+](=O)[O-] | 2.7 |
| C=CCCCC[N+](=O)[O-] + Cl -> CC(Cl)CCCC[N+](=O)[O-] | -17.6 |
| C=CCCCC[N+](=O)[O-] + O -> CC(O)CCCC[N+](=O)[O-] | -11.6 |
| C=CCCCC[N+](=O)[O-] + ClCl -> C=CCC(Cl)CC[N+](=O)[O-] + Cl | -31.0 |
| C=CCCCC[N+](=O)[O-] + [H][H] -> CCCCCC[N+](=O)[O-] | -29.9 |
| C=CCCCC[N+](=O)[O-] + Cl -> O=[N+]([O-])CCCCCCCl | -14.5 |
| C=CCCCC[N+](=O)[O-] + Br -> O=[N+]([O-])CCCCCCBr | -16.8 |
| C=CCCCC[N+](=O)[O-] + C=CC=C -> O=[N+]([O-])CCCCC1CC=CCC1 | -39.1 |
| CC1CCC(=O)N1 + ClCl -> O=C1CCC(CCl)N1 + Cl | -28.2 |
| CC1CCC(=O)N1 + ClCl -> CC1(Cl)CCC(=O)N1 + Cl | -34.6 |